Calculated conformers (gas phase, atoms numbered as in the SMILES, hydrogens last, from a machine-learned potential, ±0.1 kcal/mol)

**CS(=O)(=O)C(=C=O)Cc1ccc(F)cc1**

{"conformer": "1", "shape": "C1-S2-C5-C6 -102°; S2-C5-C8-C9 -67°; C5-C8-C9-C10 -72°", "delta_e_kcal_per_mol": 0.00}
{"conformer": "2", "shape": "C1-S2-C5-C6 107°; S2-C5-C8-C9 -172°; C5-C8-C9-C10 88°", "delta_e_kcal_per_mol": 1.50}
{"conformer": "3", "shape": "C1-S2-C5-C6 -108°; S2-C5-C8-C9 107°; C5-C8-C9-C10 -62°", "delta_e_kcal_per_mol": 1.66}

**CS(=O)(=O)C(=C=O)Cc1ccc([N+](=O)[O-])cc1**

{"conformer": "1", "shape": "C1-S2-C5-C6 -100°; S2-C5-C8-C9 -67°; C5-C8-C9-C10 104°; C11-C12-N13-O14 -1°", "delta_e_kcal_per_mol": 0.00}
{"conformer": "2", "shape": "C1-S2-C5-C6 -107°; S2-C5-C8-C9 106°; C5-C8-C9-C10 118°; C11-C12-N13-O14 -179°", "delta_e_kcal_per_mol": 1.24}
{"conformer": "3", "shape": "C1-S2-C5-C6 -107°; S2-C5-C8-C9 166°; C5-C8-C9-C10 -85°; C11-C12-N13-O14 179°", "delta_e_kcal_per_mol": 1.53}

**CS(=O)(=O)CC(=C=O)OC(F)(F)F**

{"conformer": "1", "shape": "C1-S2-C5-C6 -67°; S2-C5-C6-C7 -46°; C5-C6-O9-C10 -94°; C6-O9-C10-F11 178°", "delta_e_kcal_per_mol": 0.00}
{"conformer": "2", "shape": "C1-S2-C5-C6 -63°; S2-C5-C6-C7 102°; C5-C6-O9-C10 -95°; C6-O9-C10-F11 -64°", "delta_e_kcal_per_mol": 1.43}
{"conformer": "3", "shape": "C1-S2-C5-C6 -180°; S2-C5-C6-C7 75°; C5-C6-O9-C10 -96°; C6-O9-C10-F11 177°", "delta_e_kcal_per_mol": 1.48}
{"conformer": "4", "shape": "C1-S2-C5-C6 76°; S2-C5-C6-C7 104°; C5-C6-O9-C10 129°; C6-O9-C10-F11 -178°", "delta_e_kcal_per_mol": 2.11}
{"conformer": "5", "shape": "C1-S2-C5-C6 172°; S2-C5-C6-C7 -53°; C5-C6-O9-C10 -92°; C6-O9-C10-F11 61°", "delta_e_kcal_per_mol": 2.29}

18
CS(=O)(=O)CC(=C=O)OC(F)(F)F conformer 1, 0.00 kcal/mol
C -0.163 0.128 2.054
S -1.518 0.594 1.025
O -2.723 0.076 1.593
O -1.394 1.995 0.728
C -1.233 -0.259 -0.514
C -0.028 0.255 -1.230
C 0.270 1.537 -1.418
O 0.586 2.631 -1.608
O 0.783 -0.659 -1.927
C 1.837 -1.126 -1.216
F 2.477 -1.991 -1.970
F 2.675 -0.157 -0.859
F 1.450 -1.740 -0.092
H 0.770 0.425 1.584
H -0.311 0.674 2.983
H -0.201 -0.943 2.231
H -1.109 -1.319 -0.304
H -2.169 -0.122 -1.059

18
CS(=O)(=O)CC(=C=O)OC(F)(F)F conformer 2, 1.43 kcal/mol
C 2.328 1.117 -0.138
S 0.690 1.722 -0.412
O 0.340 1.461 -1.774
O 0.604 3.047 0.125
C -0.330 0.686 0.643
C -0.325 -0.755 0.278
C 0.384 -1.651 0.950
O 1.015 -2.409 1.559
O -1.001 -1.196 -0.860
C -2.262 -1.643 -0.625
F -2.267 -2.728 0.148
F -2.799 -1.943 -1.785
F -3.015 -0.726 -0.019
H 2.396 0.085 -0.468
H 2.969 1.749 -0.749
H 2.585 1.227 0.912
H -1.328 1.115 0.550
H 0.015 0.842 1.664

18
CS(=O)(=O)CC(=C=O)OC(F)(F)F conformer 3, 1.48 kcal/mol
C -2.560 -1.046 -1.206
S -1.593 0.308 -0.618
O -1.117 1.052 -1.743
O -2.322 0.964 0.429
C -0.193 -0.495 0.173
C 0.722 0.535 0.733
C 0.454 1.220 1.839
O 0.241 1.787 2.823
O 1.801 0.986 -0.037
C 2.972 0.359 0.238
F 3.877 0.826 -0.593
F 3.377 0.578 1.486
F 2.882 -0.964 0.080
H -2.847 -1.676 -0.369
H -3.442 -0.602 -1.662
H -1.990 -1.596 -1.949
H 0.338 -1.089 -0.568
H -0.601 -1.148 0.943

18
CS(=O)(=O)CC(=C=O)OC(F)(F)F conformer 4, 2.11 kcal/mol
C -0.700 1.974 0.703
S -0.819 0.459 1.598
O -2.009 0.518 2.395
O 0.448 0.171 2.196
C -1.145 -0.798 0.349
C 0.002 -1.215 -0.490
C 0.622 -2.370 -0.295
O 1.157 -3.372 -0.071
O 0.299 -0.434 -1.617
C 1.586 -0.026 -1.737
F 1.663 0.713 -2.824
F 1.995 0.693 -0.698
F 2.420 -1.059 -1.856
H -0.561 2.743 1.459
H 0.155 1.941 0.036
H -1.629 2.139 0.164
H -1.977 -0.445 -0.263
H -1.506 -1.631 0.952

**CS(=O)(=O)CC(=C=O)c1ccc([N+](=O)[O-])cc1**

{"conformer": "1", "shape": "C1-S2-C5-C6 60°; S2-C5-C6-C7 80°; C5-C6-C9-C10 -9°; C11-C12-N13-O14 0°", "delta_e_kcal_per_mol": 0.00}
{"conformer": "2", "shape": "C1-S2-C5-C6 60°; S2-C5-C6-C7 -95°; C5-C6-C9-C10 166°; C11-C12-N13-O14 0°", "delta_e_kcal_per_mol": 0.09}
{"conformer": "3", "shape": "C1-S2-C5-C6 176°; S2-C5-C6-C7 -81°; C5-C6-C9-C10 157°; C11-C12-N13-O14 1°", "delta_e_kcal_per_mol": 0.11}

**C[S@](=O)C(=C=O)CC1CC1**

{"conformer": "1", "shape": "C1-S2-C4-C5 -124°; S2-C4-C7-C8 115°; C4-C7-C8-C9 -76°", "delta_e_kcal_per_mol": 0.00}
{"conformer": "2", "shape": "C1-S2-C4-C5 -109°; S2-C4-C7-C8 -79°; C4-C7-C8-C9 162°", "delta_e_kcal_per_mol": 0.33}
{"conformer": "3", "shape": "C1-S2-C4-C5 90°; S2-C4-C7-C8 72°; C4-C7-C8-C9 -86°", "delta_e_kcal_per_mol": 1.60}
{"conformer": "4", "shape": "C1-S2-C4-C5 102°; S2-C4-C7-C8 -80°; C4-C7-C8-C9 -156°", "delta_e_kcal_per_mol": 2.42}
{"conformer": "5", "shape": "C1-S2-C4-C5 108°; S2-C4-C7-C8 111°; C4-C7-C8-C9 155°", "delta_e_kcal_per_mol": 2.53}

**C[S@](=O)C(=C=O)Cc1ccc(C#N)cc1**

{"conformer": "1", "shape": "C1-S2-C4-C5 -125°; S2-C4-C7-C8 109°; C4-C7-C8-C9 -63°", "delta_e_kcal_per_mol": 0.00}
{"conformer": "2", "shape": "C1-S2-C4-C5 -108°; S2-C4-C7-C8 -74°; C4-C7-C8-C9 108°", "delta_e_kcal_per_mol": 0.39}
{"conformer": "3", "shape": "C1-S2-C4-C5 0°; S2-C4-C7-C8 58°; C4-C7-C8-C9 75°", "delta_e_kcal_per_mol": 0.86}
{"conformer": "4", "shape": "C1-S2-C4-C5 94°; S2-C4-C7-C8 71°; C4-C7-C8-C9 -109°", "delta_e_kcal_per_mol": 2.39}